Enthalpies of homolysis, calculated (isolated molecules, 298.15 K, some bonds left out, machine-learned potential, ±0.6 kcal/mol)

**CN(C)C1CCCC(C(=O)O)N1**

bond,radicals formed,enthalpy of homolysis (kcal/mol)
C-O,CN(C)C1CCCC([C]=O)N1 + [OH],108.2
O-H,CN(C)C1CCCC(C([O])=O)N1 + [H],108.1
C-H,CN(C)C1CC[CH]C(C(=O)O)N1 + [H],100.1
C-H,CN(C)C1[CH]CCC(C(=O)O)N1 + [H],99.6
C-H,CN(C)C1C[CH]CC(C(=O)O)N1 + [H],98.9
N-H,CN(C)C1CCCC(C(=O)O)[N]1 + [H],93.5
C-H,[CH2]N(C)C1CCCC(C(=O)O)N1 + [H],91.8
C-H,CN(C)[C]1CCCC(C(=O)O)N1 + [H],91.1
C-C,CN(C)C1CCC[CH]N1 + O=[C]O,84.3
C-N,[CH3] + C[N]C1CCCC(C(=O)O)N1,79.0
C-N,C[N]C + O=C(O)C1CCC[CH]N1,74.3

**CN(C)C1CCCC(C(C)(C)C)N1**

bond,radicals formed,enthalpy of homolysis (kcal/mol)
C-H,[CH2]C(C)(C)C1CCCC(N(C)C)N1 + [H],101.7
C-H,CN(C)C1[CH]CCC(C(C)(C)C)N1 + [H],100.2
C-H,CN(C)C1CC[CH]C(C(C)(C)C)N1 + [H],100.2
C-H,CN(C)C1C[CH]CC(C(C)(C)C)N1 + [H],98.9
N-H,CN(C)C1CCCC(C(C)(C)C)[N]1 + [H],93.3
C-H,[CH2]N(C)C1CCCC(C(C)(C)C)N1 + [H],91.4
C-H,CN(C)C1CCC[C](C(C)(C)C)N1 + [H],91.1
C-H,CN(C)[C]1CCCC(C(C)(C)C)N1 + [H],91.0
C-C,C[C](C)C1CCCC(N(C)C)N1 + [CH3],85.9
C-N,[CH3] + C[N]C1CCCC(C(C)(C)C)N1,78.5
C-C,CN(C)C1CCC[CH]N1 + C[C](C)C,78.4
C-N,C[N]C + CC(C)(C)C1CCC[CH]N1,74.7

**CN(C)C1CCCC(C(F)(F)F)N1**

bond,radicals formed,enthalpy of homolysis (kcal/mol)
C-F,CN(C)C1CCCC([C](F)F)N1 + [F],127.7
C-H,CN(C)C1CC[CH]C(C(F)(F)F)N1 + [H],101.8
C-H,CN(C)C1[CH]CCC(C(F)(F)F)N1 + [H],100.1
C-H,CN(C)C1C[CH]CC(C(F)(F)F)N1 + [H],99.3
N-H,CN(C)C1CCCC(C(F)(F)F)[N]1 + [H],95.5
C-H,[CH2]N(C)C1CCCC(C(F)(F)F)N1 + [H],93.4
C-C,CN(C)C1CCC[CH]N1 + F[C](F)F,93.1
C-H,CN(C)[C]1CCCC(C(F)(F)F)N1 + [H],91.4
C-H,CN(C)C1CCC[C](C(F)(F)F)N1 + [H],90.2
C-N,[CH3] + C[N]C1CCCC(C(F)(F)F)N1,79.8
C-N,C[N]C + FC(F)(F)C1CCC[CH]N1,75.0